Relaxed molecules: computed positions (Å); atoms in no particular order

19
C5H11FO2
H 1.520 -1.890 0.654
H -1.474 2.444 -0.033
F -1.034 -1.636 -2.236
C -1.012 1.572 0.431
H 0.767 0.461 1.969
O 0.989 -0.479 1.974
H -1.770 1.049 1.020
C 0.118 -1.614 -1.458
H -1.239 0.585 -1.415
H -0.292 2.626 1.920
H -0.905 -1.196 0.354
H 0.924 -1.224 -2.083
O 0.059 2.007 1.279
H 1.975 -0.259 0.165
C 1.180 -0.854 0.630
C -0.466 0.661 -0.648
H 0.343 -2.645 -1.186
C -0.086 -0.759 -0.224
H 0.395 1.151 -1.112

Bonds of each atom but hydrogen, with their lengths:
F3: C8 1.390
C4: H2 1.090, H7 1.093, O13 1.434, C16 1.514
O6: H5 0.966, C15 1.408
C8: F3 1.390, H12 1.092, H17 1.090, C18 1.515
O13: C4 1.434, H10 0.958
C15: H1 1.091, O6 1.408, H14 1.096, C18 1.530
C16: C4 1.514, H9 1.092, C18 1.530, H19 1.094
C18: C8 1.515, H11 1.094, C15 1.530, C16 1.530

C18 [C@H]: H11, C15, C8 anticlockwise seen from C16

SMILES: OCC[C@H](CO)CF

Atoms in the order of the SMILES: O13, C4, C16, C18, C15, O6, C8, F3

22
C6H12ClF2P
H 1.238 1.965 1.257
C 3.109 0.990 1.227
H -3.366 -0.170 -0.440
P -1.240 -1.387 -0.641
H -3.579 -1.856 -0.962
C -1.142 -0.559 -2.273
H 3.582 1.636 1.964
H 1.371 0.592 2.349
F 3.479 1.432 -0.008
C 0.968 0.047 0.297
C -3.028 -1.196 -0.296
H -0.104 -0.483 -2.595
C -0.538 -0.083 0.471
H 1.187 0.431 -0.700
H -3.237 -1.503 0.728
H -0.769 -0.390 1.491
C 1.611 0.945 1.344
H 1.393 -0.955 0.361
F 3.639 -0.256 1.371
H -1.592 0.433 -2.254
H -1.670 -1.178 -2.997
Cl -1.313 1.543 0.301

Bonds of each atom but hydrogen, with their lengths:
C2: H7 1.088, F9 1.363, C17 1.503, F19 1.362
P4: C6 1.833, C11 1.831, C13 1.852
C6: P4 1.833, H12 1.089, H20 1.089, H21 1.089
F9: C2 1.363
C10: C13 1.522, H14 1.091, C17 1.522, H18 1.090
C11: H3 1.090, P4 1.831, H5 1.088, H15 1.089
C13: P4 1.852, C10 1.522, H16 1.090, Cl22 1.809
C17: H1 1.090, C2 1.503, H8 1.092, C10 1.522
F19: C2 1.362
Cl22: C13 1.809

C13 [C@H]: H16, Cl22, C10 anticlockwise seen from P4

SMILES: CP(C)[C@H](Cl)CCC(F)F

Atoms in the order of the SMILES: C11, P4, C6, C13, Cl22, C10, C17, C2, F19, F9

24
C8H10ClO4P
H -0.147 3.972 2.140
P -0.443 1.963 1.534
H -0.767 -0.127 -2.995
C 1.294 -0.719 -0.373
O -0.872 1.515 0.090
H 1.718 -0.214 0.485
H -2.456 -0.260 3.257
O -1.595 1.371 2.415
C 0.167 -2.007 -2.574
H -0.261 -2.518 -3.423
H -0.315 1.898 -1.829
C 0.448 -0.014 -1.231
C -1.632 -0.055 2.585
O 0.925 1.622 1.913
O -0.766 3.508 1.570
C 1.576 -2.058 -0.606
H 2.230 -2.611 0.052
C -0.109 -0.667 -2.327
H -0.698 -0.404 3.016
C 1.008 -2.690 -1.707
H -1.805 -0.538 1.625
H 1.015 1.970 -0.655
C 0.124 1.422 -0.956
Cl 1.361 -4.358 -2.005

Bonds of each atom but hydrogen, with their lengths:
P2: O5 1.572, O8 1.566, O14 1.460, O15 1.579
C4: H6 1.082, C12 1.396, C16 1.388
O5: P2 1.572, C23 1.447
O8: P2 1.566, C13 1.437
C9: H10 1.079, C18 1.390, C20 1.388
C12: C4 1.396, C18 1.392, C23 1.498
C13: H7 1.083, O8 1.437, H19 1.086, H21 1.088
O14: P2 1.460
O15: H1 0.961, P2 1.579
C16: C4 1.388, H17 1.080, C20 1.391
C18: H3 1.082, C9 1.390, C12 1.392
C20: C9 1.388, C16 1.391, Cl24 1.731
C23: O5 1.447, H11 1.087, C12 1.498, H22 1.088
Cl24: C20 1.731

Double bond: P2=O14
Aromatic bonds: C4:C12, C4:C16, C9:C18, C9:C20, C12:C18, C16:C20

SMILES: CO[P@](=O)(O)OCc1ccc(Cl)cc1

Atoms in the order of the SMILES: C13, O8, P2, O14, O15, O5, C23, C12, C4, C16, C20, Cl24, C9, C18

14
C5H3N3O3
O 1.308 -2.050 2.985
C -1.811 1.073 -1.917
H 0.017 1.372 1.061
O 0.373 -1.260 -0.837
N -2.933 1.344 -1.890
C 0.634 -0.776 1.203
H 0.183 1.664 -2.065
C 0.194 0.420 0.598
N 0.750 -1.781 0.380
N 0.957 -0.950 2.610
C -0.384 0.743 -1.939
O 0.842 0.055 3.299
H -0.178 0.102 -2.794
C 0.048 0.042 -0.694

Bonds of each atom but hydrogen, with their lengths:
O1: N10 1.214
C2: N5 1.155, C11 1.465
O4: N9 1.376, C14 1.350
N5: C2 1.155
C6: C8 1.411, N9 1.304, N10 1.454
C8: H3 1.073, C6 1.411, C14 1.354
N9: O4 1.376, C6 1.304
N10: O1 1.214, C6 1.454, O12 1.224
C11: C2 1.465, H7 1.089, H13 1.088, C14 1.493
O12: N10 1.224
C14: O4 1.350, C8 1.354, C11 1.493

Double bond: O1=N10
Triple bond: C2#N5
Aromatic bonds: O4:N9, O4:C14, C6:C8, C6:N9, C8:C14

SMILES: N#CCc1cc([N+](=O)[O-])no1

Atoms in the order of the SMILES: N5, C2, C11, C14, C8, C6, N10, O1, O12, N9, O4

25
C11H11NO2
C -2.777 0.403 1.370
H 1.901 -1.888 -1.543
H 1.208 1.416 -0.680
C 1.883 -1.194 -2.372
H -0.105 -0.180 3.368
C 2.316 -0.124 0.312
O -2.319 0.225 -2.143
H 1.781 -1.602 -3.367
C -0.029 -0.210 1.226
N -2.907 0.376 -1.083
C -2.029 0.246 2.531
C 1.976 0.122 -2.181
H -0.350 -0.241 -0.918
C -0.783 -0.078 0.057
H 1.948 0.784 -3.039
O -4.096 0.642 -0.976
H -3.828 0.639 1.391
C 1.405 -0.536 1.203
C -0.677 -0.060 2.457
C 2.097 0.803 -0.844
H 3.332 -0.479 0.447
H 2.938 1.500 -0.890
H 1.748 -1.154 2.026
C -2.129 0.233 0.157
H -2.505 0.363 3.494

Bonds of each atom but hydrogen, with their lengths:
C1: C11 1.390, H17 1.077, C24 1.386
C4: H2 1.081, H8 1.080, C12 1.333
C6: C18 1.339, C20 1.498, H21 1.085
O7: N10 1.222
C9: C14 1.397, C18 1.471, C19 1.399
N10: O7 1.222, O16 1.223, C24 1.471
C11: C1 1.390, C19 1.388, H25 1.081
C12: C4 1.333, H15 1.084, C20 1.505
C14: C9 1.397, H13 1.079, C24 1.385
O16: N10 1.223
C18: C6 1.339, C9 1.471, H23 1.085
C19: H5 1.082, C9 1.399, C11 1.388
C20: H3 1.092, C6 1.498, C12 1.505, H22 1.093
C24: C1 1.386, N10 1.471, C14 1.385

Double bonds: C4=C12, C6=C18, N10=O16
Aromatic bonds: C1:C11, C1:C24, C9:C14, C9:C19, C11:C19, C14:C24

C6=C18 Z: C20 and C9 on the same side

SMILES: C=CC/C=C\c1cccc([N+](=O)[O-])c1

Atoms in the order of the SMILES: C4, C12, C20, C6, C18, C9, C19, C11, C1, C24, N10, O16, O7, C14

23
C8H11NO3
O 0.761 0.477 2.055
H -0.581 -1.257 -2.483
H -1.525 -0.538 0.008
H 0.474 -0.026 4.041
O -2.419 0.627 -1.531
O 0.083 1.345 -2.280
H 2.092 0.416 -0.842
C 0.945 -1.675 2.610
C 1.065 -0.219 0.917
H 0.960 -2.577 3.195
H 1.102 1.643 -0.065
H 1.031 -1.005 -2.487
C -1.336 0.302 -0.649
C 0.696 -0.426 3.069
H 1.397 -2.316 0.491
H -1.649 2.469 -0.790
N 0.209 -1.015 -1.897
C 1.144 0.588 -0.330
H -0.745 1.306 -2.773
C 0.021 0.299 -1.324
C -2.086 1.535 -0.464
H -2.824 1.588 0.324
C 1.185 -1.540 1.204

Bonds of each atom but hydrogen, with their lengths:
O1: C9 1.368, C14 1.359
O5: C13 1.434, C21 1.440
O6: H19 0.964, C20 1.418
C8: H10 1.075, C14 1.354, C23 1.433
C9: O1 1.368, C18 1.487, C23 1.357
C13: H3 1.083, O5 1.434, C20 1.516, C21 1.455
C14: O1 1.359, H4 1.074, C8 1.354
N17: H2 1.013, H12 1.012, C20 1.446
C18: H7 1.091, C9 1.487, H11 1.089, C20 1.527
C20: O6 1.418, C13 1.516, N17 1.446, C18 1.527
C21: O5 1.440, C13 1.455, H16 1.081, H22 1.081
C23: C8 1.433, C9 1.357, H15 1.075

Aromatic bonds: O1:C9, O1:C14, C8:C14, C8:C23, C9:C23

SMILES: N[C@](O)(Cc1ccco1)[C@H]1CO1

Atoms in the order of the SMILES: N17, C20, O6, C18, C9, C23, C8, C14, O1, C13, C21, O5